Calculated electron affinities of radicals (gas phase, 298.15 K, ±0.02 eV)

| radical | anion | electron affinity (eV) |
| --- | --- | --- |
| COP(=O)(OC)O[CH]C(=O)O | COP(=O)(OC)O[CH-]C(=O)O | 2.224 |
| CSCNC(=O)O[CH]S(C)(=O)=O | CSCNC(=O)O[CH-]S(C)(=O)=O | 2.239 |
| [CH2]S(=O)(=O)COC(=O)NCSC | [CH2-]S(=O)(=O)COC(=O)NCSC | 2.645 |
| CSC[N]C(=O)OCS(C)(=O)=O | CSC[N-]C(=O)OCS(C)(=O)=O | 3.613 |
| COP(=O)(OC)OCC([O])=O | COP(=O)(OC)OCC(=O)[O-] | 4.065 |